**Reaction enthalpies from bond strengths, calculated (gas phase, 298.15 K, bond dissociation enthalpies in kJ/mol, ±2 kJ/mol)**

CC(=O)NCC(C)N(C)C + O → CC(CO)N(C)C + CC(N)=O: ΔH 33.9 kJ/mol
  broken: C-N in CC(=O)NCC(C)N(C)C 409.8, O-H in O 496.4
  formed: C-O in CC(CO)N(C)C 405.4, N-H in CC(N)=O 466.9